Vibrations of N[C@H](Cc1ccc(Cl)cc1)Oc1ccccc1, C14H14ClNO (computed, gas phase, harmonic):

Frequencies (harmonic, cm-1): 22, 40, 51, 60, 89, 146, 154, 216, 234, 297, 326, 348, 370, 389, 414, 418, 420, 483, 508, 535, 569, 622, 629, 643, 685, 706, 746, 765, 800, 820, 838, 840, 848, 871, 902, 921, 952, 967, 980, 984, 998, 1012, 1022, 1037, 1048, 1102, 1119, 1122, 1151, 1171, 1189, 1198, 1200, 1234, 1252, 1271, 1314, 1325, 1343, 1358, 1372, 1388, 1438, 1442, 1483, 1491, 1531, 1533, 1620, 1634, 1647, 1651, 1671, 3059, 3071, 3120, 3181, 3182, 3188, 3193, 3201, 3206, 3211, 3212, 3212, 3512, 3601
Zero-point energy: 6.827 eV
Entropy at 298.15 K (vibrations below 60 cm^-1 counted as 60): 515.5 J/(mol K)
Rotational constants (GHz): 0.924, 0.182, 0.164